Electron affinities of radicals (calculated, gas phase, 298.15 K, ±0.6 kcal/mol):

radical: anion | electron affinity (kcal/mol)
- COCOC(=O)OCc1ccc([NH])cc1: COCOC(=O)OCc1ccc([NH-])cc1 | 45.9